Calculated bonds broken and formed (isolated molecules, 298.15 K, bond dissociation enthalpies in kJ/mol, machine-learned potential, ±1.9 kJ/mol)

COC(C)(C)CC=O + hydrogen bromide, Br -> O=CBr + COC(C)(C)C
Broken: C-C in COC(C)(C)CC=O 348.6, Br-H in hydrogen bromide, Br 364.7
Formed: C-Br in O=CBr 283.1, C-H in COC(C)(C)C 426.9
ΔH = 713.3 - 710.0 = 3.3 kJ/mol

COC(C)(C)CCO + hydrogen, [H][H] -> COC(C)(C)C + methanol, CO
Broken: C-C in COC(C)(C)CCO 368.8, H-H in hydrogen, [H][H] 435.4
Formed: C-H in COC(C)(C)C 426.9, C-H in methanol, CO 401.6
ΔH = 804.2 - 828.5 = -24.3 kJ/mol

COC(C)(C)CF + hydrogen, [H][H] -> hydrogen fluoride, F + COC(C)(C)C
Broken: F-C in COC(C)(C)CF 472.9, H-H in hydrogen, [H][H] 435.4
Formed: F-H in hydrogen fluoride, F 570.3, C-H in COC(C)(C)C 426.9
ΔH = 908.3 - 997.2 = -88.9 kJ/mol